Calculated positions (Å) and forces (eV/Å, ±0.009), distorted molecules. Atoms in the order of the SMILES, hydrogens last

# O=C(CC(F)F)/N=C/O

Energy above the relaxed shape: 7.91 eV

atom x y z Fx Fy Fz
O1 -0.15 0.48 -1.71 0.02 -1.18 6.93
C2 0.09 0.05 -0.44 -0.84 2.85 -2.27
C3 -0.33 0.55 1.13 0.38 19.11 -22.33
C4 -1.53 1.59 0.95 -1.01 -4.21 -3.68
F5 -1.96 2.13 2.01 0.00 2.23 3.54
F6 -2.68 0.74 0.63 1.44 0.69 -0.52
N7 1.14 -0.80 -0.24 -2.28 -4.81 -5.50
C8 0.95 -1.71 -1.38 9.20 2.25 6.48
O9 2.29 -2.42 -1.55 -1.97 0.08 3.02
H10 -0.45 0.01 1.70 -3.92 -17.61 17.66
H11 0.43 1.22 1.30 2.61 1.21 0.79
H12 -1.46 2.33 0.10 0.33 -0.97 0.95
H13 0.29 -1.53 -2.18 -0.81 -0.51 -0.97
H14 2.86 -2.48 -0.55 -3.13 0.85 -4.09

# CN(C)[C@@H](O)[C@H](O)COc1ccccc1

Energy above the relaxed shape: 2.75 eV

atom x y z Fx Fy Fz
C1 -1.31 0.96 -3.07 4.26 1.51 3.76
N2 -0.38 1.75 -2.02 -0.14 1.41 -3.96
C3 0.05 3.09 -2.74 -1.86 -6.83 -4.63
C4 -1.03 2.12 -0.86 -1.58 -1.20 1.69
O5 -2.31 2.76 -1.08 0.76 -0.08 -0.48
C6 -1.30 0.87 0.01 0.29 0.01 2.04
O7 -1.84 1.32 1.28 0.11 0.92 -1.37
C8 -0.07 0.01 0.32 1.30 4.04 -0.60
O9 -0.41 -0.94 1.26 -0.97 -0.39 0.20
C10 0.55 -1.78 1.68 3.16 0.69 -1.98
C11 0.22 -2.85 2.52 -4.24 2.66 0.50
C12 1.11 -3.66 3.06 1.48 -0.19 -0.72
C13 2.42 -3.53 2.60 0.82 -4.50 3.96
C14 2.82 -2.64 1.77 0.13 5.76 -4.64
C15 1.90 -1.60 1.22 -1.34 -4.91 3.94
H16 -0.64 0.79 -3.84 0.88 -0.13 -1.95
H17 -2.11 1.54 -3.23 -2.91 1.55 -0.94
H18 -1.44 0.08 -2.57 -1.09 -2.16 0.80
H19 -0.80 3.63 -3.11 -0.26 0.37 -0.13
H20 0.65 3.54 -2.15 3.58 3.49 4.21
H21 0.76 2.69 -3.60 -1.64 1.00 1.25
H22 -0.38 2.75 -0.29 0.38 0.65 0.37
H23 -2.73 2.82 -0.23 -0.19 0.02 0.44
H24 -2.02 0.27 -0.48 -0.95 -0.65 -0.54
H25 -1.93 0.58 1.87 0.07 -0.58 0.12
H26 0.33 -0.27 -0.65 0.09 -1.16 -0.07
H27 0.73 0.81 0.66 -1.17 -1.69 0.06
H28 -0.86 -2.81 2.91 1.57 -0.34 -0.78
H29 0.80 -4.35 3.77 -0.14 -1.21 1.05
H30 3.22 -4.20 3.00 -0.85 0.29 -0.22
H31 3.84 -2.56 1.41 -0.09 -0.21 0.24
H32 2.26 -0.94 0.53 0.57 1.87 -1.60

# C#CCC[C@@](O)(C#N)OC(C)=O

Energy above the relaxed shape: 2.31 eV

atom x y z Fx Fy Fz
C1 0.88 -0.96 -4.30 1.34 1.05 -11.11
C2 0.84 -1.16 -3.17 -0.21 -1.82 8.70
C3 0.66 -1.43 -1.69 -1.63 -1.08 -4.19
C4 0.22 -0.14 -1.15 -3.67 1.64 2.04
C5 0.05 -0.21 0.40 -1.87 -4.56 -3.28
O6 -0.95 -1.19 0.58 -0.70 -1.33 1.18
C7 1.23 -0.74 1.00 5.98 -0.26 2.07
N8 2.34 -1.00 1.36 -3.75 0.57 -1.08
O9 -0.42 0.93 0.82 0.03 3.61 2.01
C10 -0.70 0.95 2.15 -2.44 4.26 0.41
C11 -1.19 2.46 2.57 2.60 -3.70 1.83
O12 -0.77 0.01 2.86 0.67 -0.94 0.60
H13 1.10 -0.95 -5.46 -0.84 0.19 3.36
H14 1.60 -1.74 -1.29 0.58 -0.59 0.48
H15 -0.17 -2.25 -1.73 1.62 1.43 0.96
H16 -0.88 0.19 -1.55 2.74 -0.87 0.88
H17 0.87 0.69 -1.23 0.85 0.50 -1.00
H18 -1.01 -1.40 1.55 0.12 0.39 -1.53
H19 -1.97 2.73 1.96 -1.82 0.58 -1.30
H20 -0.32 3.07 2.37 0.09 0.50 0.22
H21 -1.45 2.37 3.65 0.30 0.44 -1.24